## Computed electron affinities of radicals (gas phase, 298.15 K, ±0.6 kcal/mol)

| radical | anion | electron affinity (kcal/mol) |
| --- | --- | --- |
| CP(C)c1ncnc(C(=O)NC2CC[N]C2)c1[Si](C)(C)C | CP(C)c1ncnc(C(=O)NC2CC[N-]C2)c1[Si](C)(C)C | 30.1 |
| CC(N)(O)[S] | CC(N)(O)[S-] | 58.1 |